**Computed conformers (isolated molecules, atoms numbered as in the SMILES, hydrogens last, machine-learned potential, ±0.1 kcal/mol)**

C/C(=C\c1ccccc1)Oc1ccccc1:

| conformer | shape | energy above the lowest (kcal/mol) |
| --- | --- | --- |
| 1 | C2-C3-C4-C5 142°; C1-C2-O10-C11 177°; C2-O10-C11-C12 99° | 0.00 |
| 2 | C2-C3-C4-C5 43°; C1-C2-O10-C11 -174°; C2-O10-C11-C12 77° | 0.02 |
| 3 | C2-C3-C4-C5 -39°; C1-C2-O10-C11 -178°; C2-O10-C11-C12 91° | 0.07 |
| 4 | C2-C3-C4-C5 40°; C1-C2-O10-C11 70°; C2-O10-C11-C12 -161° | 0.70 |
| 5 | C2-C3-C4-C5 139°; C1-C2-O10-C11 63°; C2-O10-C11-C12 -153° | 0.93 |

C/C(=C\c1ccccc1)c1ccc(C)cc1:

| conformer | shape | energy above the lowest (kcal/mol) |
| --- | --- | --- |
| 1 | C2-C3-C4-C5 42°; C1-C2-C10-C11 -32° | 0.00 |
| 2 | C2-C3-C4-C5 -44°; C1-C2-C10-C11 140° | 0.14 |

C/C(=C\c1ccco1)C(=O)O:

| conformer | shape | energy above the lowest (kcal/mol) |
| --- | --- | --- |
| 1 | C2-C3-C4-C5 1°; C1-C2-C9-O10 0°; C2-C9-O11-H19 180° | 0.00 |
| 2 | C2-C3-C4-C5 -175°; C1-C2-C9-O10 1°; C2-C9-O11-H19 -180° | 0.40 |
| 3 | C2-C3-C4-C5 -179°; C1-C2-C9-O10 -179°; C2-C9-O11-H19 -180° | 0.54 |
| 4 | C2-C3-C4-C5 -3°; C1-C2-C9-O10 180°; C2-C9-O11-H19 180° | 0.93 |
| 5 | C2-C3-C4-C5 5°; C1-C2-C9-O10 21°; C2-C9-O11-H19 10° | 6.00 |